# Conformers, computed (gas phase, atoms numbered as in the SMILES, hydrogens last, from a machine-learned potential, ±0.004 eV)

## CC[C@]1(N)N[C@]2(Cl)[C@@H](CCC[C@@H]2NC(C)=O)CO1

conformer,shape,ΔE (eV)
1,C1-C2-C3-N4 -177°; C2-C3-N4-H24 -77°; C11-C12-N13-C14 -54°; C12-N13-C14-C15 179°; hydrogen bond N5-H···O16 2.00 Å,0.000
2,C1-C2-C3-N4 60°; C2-C3-N4-H24 -75°; C11-C12-N13-C14 113°; C12-N13-C14-C15 -172°,0.071
3,C1-C2-C3-N4 -58°; C2-C3-N4-H24 73°; C11-C12-N13-C14 114°; C12-N13-C14-C15 -174°,0.079
4,C1-C2-C3-N4 -62°; C2-C3-N4-H24 -178°; C11-C12-N13-C14 152°; C12-N13-C14-C15 -178°; hydrogen bond N5-H···O16 2.17 Å,0.092
5,C1-C2-C3-N4 -62°; C2-C3-N4-H24 53°; C11-C12-N13-C14 80°; C12-N13-C14-C15 176°,0.149

## CC[C@]1(N)N[C@@]2(Cl)[C@H](CCC[C@H]2NC(C)=O)CO1

conformer,shape,ΔE (eV)
1,C1-C2-C3-N4 -58°; C2-C3-N4-H24 -166°; C11-C12-N13-C14 54°; C12-N13-C14-C15 179°; C2 on C3 equatorial; N4 on C3 axial; Cl7 on C6 axial; C12 on C6 equatorial; C9 on C8 axial; N5 on C6 axial; Cl7 on C6 equatorial; C17 on C8 equatorial; N13 on C12 equatorial; hydrogen bond N5-H···O16 1.99 Å,0.000
2,C1-C2-C3-N4 -175°; C2-C3-N4-H24 -29°; C11-C12-N13-C14 55°; C12-N13-C14-C15 -179°; C2 on C3 equatorial; N4 on C3 axial; Cl7 on C6 axial; C12 on C6 equatorial; C9 on C8 axial; N5 on C6 axial; Cl7 on C6 equatorial; C17 on C8 equatorial; N13 on C12 equatorial; hydrogen bond N5-H···O16 1.97 Å,0.066
3,C1-C2-C3-N4 -58°; C2-C3-N4-H24 32°; C11-C12-N13-C14 56°; C12-N13-C14-C15 178°; C2 on C3 equatorial; N4 on C3 axial; Cl7 on C6 axial; C12 on C6 equatorial; C9 on C8 axial; N5 on C6 axial; Cl7 on C6 equatorial; C17 on C8 equatorial; N13 on C12 equatorial; hydrogen bond N5-H···O16 1.94 Å,0.133
4,C1-C2-C3-N4 -176°; C2-C3-N4-H24 43°; C11-C12-N13-C14 -80°; C12-N13-C14-C15 -175°; C2 on C3 equatorial; N4 on C3 axial; Cl7 on C6 axial; C12 on C6 equatorial; C9 on C8 axial; N5 on C6 axial; Cl7 on C6 equatorial; C17 on C8 equatorial; N13 on C12 equatorial,0.201
5,C1-C2-C3-N4 -59°; C2-C3-N4-H24 46°; C11-C12-N13-C14 -81°; C12-N13-C14-C15 -173°; C2 on C3 equatorial; N4 on C3 axial; Cl7 on C6 axial; C12 on C6 equatorial; C9 on C8 axial; N5 on C6 axial; Cl7 on C6 equatorial; C17 on C8 equatorial; N13 on C12 equatorial,0.212

## CCC1(/N=C/N2CC[C@H](F)C[C@H]2C(F)(F)F)CCCCC1

conformer,shape,ΔE (eV)
1,C1-C2-C3-N4 65°; C2-C3-N4-C5 -176°; N4-C5-N6-C7 5°; C11-C12-C13-F14 -178°; C2 on C3 axial; N4 on C3 equatorial,0.000
2,C1-C2-C3-N4 -59°; C2-C3-N4-C5 -61°; N4-C5-N6-C7 5°; C11-C12-C13-F14 -179°; C2 on C3 axial; N4 on C3 equatorial,0.001
3,C1-C2-C3-N4 65°; C2-C3-N4-C5 -166°; N4-C5-N6-C7 5°; C11-C12-C13-F14 61°; C2 on C3 axial; N4 on C3 equatorial,0.005
4,C1-C2-C3-N4 -61°; C2-C3-N4-C5 -112°; N4-C5-N6-C7 155°; C11-C12-C13-F14 55°; C2 on C3 axial; N4 on C3 equatorial,0.118
5,C1-C2-C3-N4 -60°; C2-C3-N4-C5 -63°; N4-C5-N6-C7 -9°; C11-C12-C13-F14 60°; C2 on C3 axial; N4 on C3 equatorial,0.171

## CCC1(/N=C/N2CC[C@H](F)C[C@@H]2C(F)(F)F)CCCCC1

conformer,shape,ΔE (eV)
1,C1-C2-C3-N4 68°; C2-C3-N4-C5 -121°; N4-C5-N6-C7 -159°; C11-C12-C13-F14 170°; C2 on C3 axial; N4 on C3 equatorial,0.000
2,C1-C2-C3-N4 58°; C2-C3-N4-C5 57°; N4-C5-N6-C7 -158°; C11-C12-C13-F14 51°; C2 on C3 axial; N4 on C3 equatorial,0.035
3,C1-C2-C3-N4 -56°; C2-C3-N4-C5 -57°; N4-C5-N6-C7 -157°; C11-C12-C13-F14 169°; C2 on C3 axial; N4 on C3 equatorial,0.038
4,C1-C2-C3-N4 -65°; C2-C3-N4-C5 175°; N4-C5-N6-C7 -5°; C11-C12-C13-F14 170°; C2 on C3 axial; N4 on C3 equatorial,0.055
5,C1-C2-C3-N4 65°; C2-C3-N4-C5 -162°; N4-C5-N6-C7 8°; C11-C12-C13-F14 -69°; C2 on C3 axial; N4 on C3 equatorial,0.083

## CCC1(/N=C\N2CC[C@H](F)C[C@H]2C(F)(F)F)CCCCC1

conformer,shape,ΔE (eV)
1,C1-C2-C3-N4 31°; C2-C3-N4-C5 90°; N4-C5-N6-C7 -32°; C11-C12-C13-F14 63°; C2 on C3 axial; N4 on C3 equatorial,0.000
2,C1-C2-C3-N4 -173°; C2-C3-N4-C5 93°; N4-C5-N6-C7 -52°; C11-C12-C13-F14 -53°; C2 on C3 equatorial; N4 on C3 axial,0.011
3,C1-C2-C3-N4 -179°; C2-C3-N4-C5 -41°; N4-C5-N6-C7 -23°; C11-C12-C13-F14 63°; C2 on C3 equatorial; N4 on C3 axial,0.016
4,C1-C2-C3-N4 -60°; C2-C3-N4-C5 -62°; N4-C5-N6-C7 -84°; C11-C12-C13-F14 59°; C2 on C3 equatorial; N4 on C3 axial,0.092
5,C1-C2-C3-N4 -60°; C2-C3-N4-C5 -65°; N4-C5-N6-C7 -86°; C11-C12-C13-F14 -61°; C2 on C3 axial; N4 on C3 equatorial,0.138

## CCC1(/N=C\c2ncc([Si](C)(C)C)c3nnccc23)CCCCC1

conformer,shape,ΔE (eV)
1,C1-C2-C3-N4 -50°; C2-C3-N4-C5 -81°; N4-C5-C6-N7 67°; C8-C9-Si10-C11 118°; C2 on C3 equatorial; N4 on C3 axial,0.000
2,C1-C2-C3-N4 -59°; C2-C3-N4-C5 -62°; N4-C5-C6-N7 -85°; C8-C9-Si10-C11 -117°; C2 on C3 equatorial; N4 on C3 axial,0.043
3,C1-C2-C3-N4 57°; C2-C3-N4-C5 41°; N4-C5-C6-N7 66°; C8-C9-Si10-C11 -119°; C2 on C3 axial; N4 on C3 equatorial,0.050
4,C1-C2-C3-N4 65°; C2-C3-N4-C5 163°; N4-C5-C6-N7 76°; C8-C9-Si10-C11 0°; C2 on C3 axial; N4 on C3 equatorial,0.066
5,C1-C2-C3-N4 57°; C2-C3-N4-C5 73°; N4-C5-C6-N7 93°; C8-C9-Si10-C11 -2°; C2 on C3 axial; N4 on C3 equatorial,0.099